Molecules relaxed and distorted, calculated positions (Å). Atoms in the order of the SMILES, hydrogens last

# CS(=O)(=O)/C=N/C(=O)CO

Relaxed:
atom,x (Å),y (Å),z (Å)
C1,-1.761,-2.029,-0.407
S2,-0.976,-1.267,-1.784
O3,-0.225,-2.247,-2.506
O4,-1.914,-0.426,-2.461
C5,0.223,-0.178,-1.048
N6,0.261,-0.007,0.204
C7,1.278,0.858,0.692
O8,2.439,0.744,0.396
C9,0.785,1.885,1.674
O10,1.812,2.744,2.068
H11,-1.025,-2.588,0.161
H12,-2.241,-1.268,0.200
H13,-2.499,-2.696,-0.848
H14,0.883,0.298,-1.776
H15,0.362,1.343,2.526
H16,-0.031,2.447,1.211
H17,2.629,2.385,1.699

106.2 kcal/mol higher:
atom,x (Å),y (Å),z (Å)
C1,-1.674,-2.052,-0.436
S2,-1.050,-1.190,-1.764
O3,-0.233,-2.370,-2.544
O4,-1.860,-0.390,-2.357
C5,0.155,-0.130,-1.040
N6,0.231,0.029,0.353
C7,1.225,0.818,0.623
O8,2.569,0.781,0.378
C9,0.741,1.864,1.595
O10,1.852,2.680,2.189
H11,-1.087,-2.798,0.184
H12,-2.186,-1.115,0.168
H13,-2.480,-2.645,-0.815
H14,0.947,0.257,-1.700
H15,0.395,1.369,2.442
H16,-0.003,2.463,1.175
H17,2.662,2.459,1.574

# N#CC/C=C/C=C\C=C\S

183.9 kcal/mol higher:
atom,x (Å),y (Å),z (Å)
N1,-2.945,0.384,-2.155
C2,-2.070,-0.482,-2.379
C3,-1.337,-2.013,-2.240
C4,-0.211,-1.937,-1.401
C5,0.136,-0.774,-0.489
C6,1.137,-1.137,0.574
C7,1.298,-0.028,1.308
C8,0.745,1.352,1.373
C9,1.114,2.006,2.549
S10,0.377,3.871,2.717
H11,-2.259,-2.669,-2.280
H12,-1.176,-1.973,-3.423
H13,0.159,-2.829,-1.399
H14,-0.708,0.096,-0.478
H15,1.602,-1.799,0.438
H16,2.281,0.030,1.975
H17,-0.315,1.614,0.898
H18,1.970,2.038,3.103
H19,-0.428,3.751,1.804

Relaxed:
atom,x (Å),y (Å),z (Å)
N1,-2.751,0.458,-2.328
C2,-2.169,-0.540,-2.371
C3,-1.411,-1.790,-2.394
C4,-0.309,-1.828,-1.373
C5,-0.020,-0.841,-0.515
C6,1.054,-0.927,0.453
C7,1.390,0.036,1.338
C8,0.748,1.323,1.486
C9,1.153,2.215,2.405
S10,0.489,3.800,2.703
H11,-2.109,-2.613,-2.231
H12,-1.005,-1.924,-3.398
H13,0.275,-2.742,-1.362
H14,-0.618,0.062,-0.544
H15,1.629,-1.845,0.456
H16,2.219,-0.160,2.009
H17,-0.083,1.574,0.838
H18,1.982,1.986,3.064
H19,-0.461,3.752,1.762